Computed bond strengths (gas phase, 298.15 K, ±0.02 eV):

**N#CC(=O)CCl**

bond	radicals formed	bond dissociation enthalpy (eV)
C-Cl	[CH2]C(=O)C#N + [Cl] (chlorine atom)	3.140
C-C	N#C[C]=O + [CH2]Cl	3.495
C-H	N#CC(=O)[CH]Cl + [H] (hydrogen atom)	3.810
C-C	[C]#N + O=[C]CCl	4.454

**CC(=O)C(NC(=O)c1ccccc1)C(F)(F)F**

bond	radicals formed	bond dissociation enthalpy (eV)
C-C	C[C]=O (acetyl radical) + O=C(N[CH]C(F)(F)F)c1ccccc1	3.286
C-C	CC(=O)[CH]NC(=O)c1ccccc1 + F[C](F)F	3.324
C-C	[CH3] (methyl radical) + O=[C]C(NC(=O)c1ccccc1)C(F)(F)F	3.821
C-H	CC(=O)[C](NC(=O)c1ccccc1)C(F)(F)F + [H] (hydrogen atom)	3.872
C-N	CC(=O)[CH]C(F)(F)F + [NH]C(=O)c1ccccc1	3.964
C-H	[CH2]C(=O)C(NC(=O)c1ccccc1)C(F)(F)F + [H] (hydrogen atom)	4.157
C-N	CC(=O)C([NH])C(F)(F)F + O=[C]c1ccccc1	4.260
C-C	CC(=O)C(N[C]=O)C(F)(F)F + [c]1ccccc1 (phenyl radical)	4.478
N-H	CC(=O)C([N]C(=O)c1ccccc1)C(F)(F)F + [H] (hydrogen atom)	4.704
C-H	CC(=O)C(NC(=O)c1[c]cccc1)C(F)(F)F + [H] (hydrogen atom)	4.833
C-H	CC(=O)C(NC(=O)c1cc[c]cc1)C(F)(F)F + [H] (hydrogen atom)	4.898
C-H	CC(=O)C(NC(=O)c1c[c]ccc1)C(F)(F)F + [H] (hydrogen atom)	4.902
C-F	CC(=O)C(NC(=O)c1ccccc1)[C](F)F + [F] (fluorine atom)	5.462

**C=CCC(CCl)=NO**

bond	radicals formed	bond dissociation enthalpy (eV)
N-O	C=CCC(=[N])CCl + [OH] (hydroxyl radical)	2.722
C-Cl	[CH2]C(CC=C)=NO + [Cl] (chlorine atom)	3.075
C-H	C=C[CH]C(CCl)=NO + [H] (hydrogen atom)	3.453
C-C	[CH2]C=C (allyl radical) + ON=[C]CCl	3.687
O-H	C=CCC(CCl)=N[O] + [H] (hydrogen atom)	3.688
C-H	C=CCC([CH]Cl)=NO + [H] (hydrogen atom)	3.771
C-C	[CH]=C (vinyl radical) + [CH2]C(CCl)=NO	3.849
C-C	C=CC[C]=NO + [CH2]Cl	4.111
C-H	C=[C]CC(CCl)=NO + [H] (hydrogen atom)	4.707
C-H	[CH]=CCC(CCl)=NO + [H] (hydrogen atom)	4.828